Conformers of Cn1ncc(C(=O)O)n1, calculated (isolated molecules, atoms numbered as in the SMILES, hydrogens last, from a machine-learned potential, ±0.4 kJ/mol)

conformer  shape                                                            energy above the lowest (kJ/mol)
1          C4-C5-C6-O7 0°; C5-C6-O8-H14 -180°                               0.00
2          C4-C5-C6-O7 0°; C5-C6-O8-H14 0°; hydrogen bond O8-H···N9 2.17 Å  1.34
3          C4-C5-C6-O7 -179°; C5-C6-O8-H14 -180°                            2.37